Conformers, calculated (gas phase, atoms numbered as in the SMILES, hydrogens last, ±0.4 kJ/mol)

**C#Cc1cccnc1C(F)F**

conformer,shape,energy above the lowest (kJ/mol)
1,N7-C8-C9-F10 -121°,0.0
2,N7-C8-C9-F10 -58°,4.8

**O=C=C(F)CC(F)F**

conformer,shape,energy above the lowest (kJ/mol)
1,C2-C3-C5-C6 -108°; C3-C5-C6-F7 69°,0.0
2,C2-C3-C5-C6 -109°; C3-C5-C6-F7 -64°,3.5
3,C2-C3-C5-C6 -99°; C3-C5-C6-F7 63°,5.5

**CCC(C)(C)[C@]1(C(=O)O)CC[C@H](CCCc2ccno2)CN1**

conformer,shape,energy above the lowest (kJ/mol)
1,C1-C2-C3-C4 178°; C2-C3-C6-C7 -162°; C3-C6-C7-O8 -84°; C6-C7-O9-H34 1°; C11-C12-C13-C14 163°; C3 on C6 equatorial; C7 on C6 axial; C13 on C12 axial; hydrogen bond O9-H···N22 1.90 Å,0.0
2,C1-C2-C3-C4 -176°; C2-C3-C6-C7 167°; C3-C6-C7-O8 84°; C6-C7-O9-H34 178°; C11-C12-C13-C14 63°; C3 on C6 equatorial; C7 on C6 axial; C13 on C12 axial,0.2
3,C1-C2-C3-C4 -164°; C2-C3-C6-C7 -177°; C3-C6-C7-O8 90°; C6-C7-O9-H34 179°; C11-C12-C13-C14 60°; C3 on C6 equatorial; C7 on C6 axial; C13 on C12 axial,2.2
4,C1-C2-C3-C4 -48°; C2-C3-C6-C7 -49°; C3-C6-C7-O8 -82°; C6-C7-O9-H34 -178°; C11-C12-C13-C14 61°; C3 on C6 equatorial; C7 on C6 axial; C13 on C12 axial,5.1
5,C1-C2-C3-C4 -65°; C2-C3-C6-C7 168°; C3-C6-C7-O8 -82°; C6-C7-O9-H34 9°; C11-C12-C13-C14 175°; hydrogen bond O9-H···N22 1.84 Å,5.9